A distorted molecule: computed positions (Å), displacements from the relaxed shape (Å), forces (eV/Å, ±0.009) and work on the way back, half of force times distance (eV); atoms in the order of the SMILES, hydrogens last

C#CCOC(=O)OCNC(C)=O

Positions:
C1 -2.024 0.599 -3.283
C2 -0.990 0.093 -3.148
C3 0.578 -0.493 -3.338
O4 0.728 -1.148 -2.193
C5 1.139 -0.386 -1.177
O6 1.138 0.914 -1.087
O7 1.252 -1.185 0.059
C8 1.517 -0.545 1.073
N9 0.477 0.185 1.566
C10 -0.415 -0.190 2.461
C11 -1.380 0.690 2.921
O12 -0.230 -1.214 3.234
H13 -2.978 1.054 -3.152
H14 0.450 -1.141 -4.038
H15 1.166 0.354 -3.483
H16 1.800 -1.472 1.857
H17 2.439 0.075 0.993
H18 0.494 1.122 1.277
H19 -1.470 1.661 2.355
H20 -2.384 0.185 2.873
H21 -1.214 1.010 3.929

Displacements:
C1 0.006 -0.014 -0.035
C2 -0.074 -0.062 0.122
C3 0.151 -0.080 -0.027
O4 0.012 0.031 -0.059
C5 0.094 0.061 -0.108
O6 -0.035 0.162 -0.033
O7 0.039 0.078 0.096
C8 -0.082 0.032 -0.102
N9 -0.089 -0.064 -0.122
C10 -0.082 0.031 -0.151
C11 0.054 -0.049 -0.059
O12 0.000 0.106 0.118
H13 0.032 0.035 0.076
H14 -0.065 -0.019 0.091
H15 -0.002 -0.021 -0.057
H16 0.004 -0.101 -0.027
H17 -0.044 0.061 0.032
H18 0.102 0.004 0.062
H19 -0.031 0.022 -0.015
H20 0.002 -0.040 -0.005
H21 0.100 -0.004 -0.097

Forces:
C1 -5.371 2.488 0.118
C2 8.166 -2.772 -1.131
C3 -6.267 5.290 2.597
O4 3.077 -1.277 4.543
C5 -1.619 3.992 3.622
O6 0.666 -6.309 -1.130
O7 -2.067 -3.849 -12.808
C8 5.565 0.229 9.392
N9 -0.925 1.633 -0.078
C10 3.459 -5.324 4.507
C11 -4.720 3.720 -0.617
O12 -0.530 1.827 -3.098
H13 0.059 -0.077 -0.279
H14 0.005 -3.755 -4.605
H15 1.257 1.011 -0.348
H16 -0.733 2.748 -1.296
H17 -0.626 -0.083 0.099
H18 -0.583 1.213 -0.467
H19 0.044 -0.977 0.156
H20 0.907 0.575 0.171
H21 0.237 -0.302 0.649

Work:
C1 0.036
C2 0.285
C3 0.720
O4 0.135
C5 0.150
O6 0.504
O7 0.805
C8 0.703
N9 0.006
C10 0.565
C11 0.200
O12 0.086
H13 0.011
H14 0.174
H15 0.002
H16 0.123
H17 -0.013
H18 0.042
H19 0.013
H20 0.011
H21 0.019

Sum of the work: 4.577 eV. Energy above the relaxed shape: 4.590 eV